**Electron affinities of radicals, computed (gas phase, 298.15 K, ±3 kJ/mol)**

radical	anion	electron affinity (kJ/mol)
O=C(Nc1cccc2c1[N]C2)NC1CCCCC1	O=C(Nc1cccc2c1[N-]C2)NC1CCCCC1	201.6
O=C([N]c1cccc2c1NC2)NC1CCCCC1	O=C([N-]c1cccc2c1NC2)NC1CCCCC1	227.9
O=C([N]C1CCCCC1)Nc1cccc2c1NC2	O=C([N-]C1CCCCC1)Nc1cccc2c1NC2	273.6
O=C([N]c1ccc2oc(OC3CCOCN3)nc2c1)c1ccsc1	O=C([N-]c1ccc2oc(OC3CCOCN3)nc2c1)c1ccsc1	274.2
O=C([N]c1cccc(B(O)O)c1)NC12CCCSC1CCC2	O=C([N-]c1cccc(B(O)O)c1)NC12CCCSC1CCC2	274.5
O=C([N]c1ccc2ccncc2c1)NC1CCCCN1	O=C([N-]c1ccc2ccncc2c1)NC1CCCCN1	279.9
O=C([N]c1cccc2cccnc12)c1cccnc1	O=C([N-]c1cccc2cccnc12)c1cccnc1	291.9
O=C([N]C12CCCSC1CCC2)Nc1cccc(B(O)O)c1	O=C([N-]C12CCCSC1CCC2)Nc1cccc(B(O)O)c1	307.9
O=C([N]C1CCCCN1)Nc1ccc2ccncc2c1	O=C([N-]C1CCCCN1)Nc1ccc2ccncc2c1	308.5
O=C([N]c1cccc(Cl)c1)Nc1cnccn1	O=C([N-]c1cccc(Cl)c1)Nc1cnccn1	321.1
O=C([N]c1cnccn1)Nc1cccc(Cl)c1	O=C([N-]c1cnccn1)Nc1cccc(Cl)c1	342.8
[O]B(O)c1cccc(NC(=O)NC23CCCSC2CCC3)c1	O=C(Nc1cccc(B([O-])O)c1)NC12CCCSC1CCC2	354.2